Calculated geometry of FC(F)(F)Oc1ncccn1, C5H3F3N2O (isolated molecules, Å, at the energy minimum)

14
C5H3F3N2O
H 2.8933 1.5089 0.7584
F -3.2912 -1.7018 -0.7140
H 1.2266 1.3643 2.6431
F -1.3070 -2.2192 -1.3416
O -1.6665 -0.6596 0.2208
N -0.1869 0.3945 1.5165
C -0.4278 -0.0864 0.3068
H 2.1898 0.5185 -1.4497
F -2.1706 -0.3389 -1.9336
C 1.9282 1.0471 0.6257
N 0.3471 -0.0740 -0.7597
C 1.5401 0.5025 -0.5854
C -2.0828 -1.2206 -0.9494
C 1.0077 0.9647 1.6621

Rotational constants (GHz): 2.958, 0.726, 0.649